## Bond dissociation enthalpies (calculated, isolated molecules, 298.15 K, machine-learned potential, ±0.02 eV)

### COC(=O)CN=CSC

bond: radicals formed | bond dissociation enthalpy (eV)
C-N: [CH2]C(=O)OC + CSC=[N] | 3.039
C-S: COC(=O)CN=C[S] + methyl radical, [CH3] | 3.260
C-S: [CH]=NCC(=O)OC + C[S] | 3.393
C-C: CO[C]=O + [CH2]N=CSC | 3.407
C-H: COC(=O)[CH]N=CSC + hydrogen atom, [H] | 3.568
C-O: methyl radical, [CH3] + CSC=NCC([O])=O | 3.805
C-H: [CH2]SC=NCC(=O)OC + hydrogen atom, [H] | 4.147
C-H: COC(=O)CN=[C]SC + hydrogen atom, [H] | 4.167
C-H: [CH2]OC(=O)CN=CSC + hydrogen atom, [H] | 4.314
C-O: methoxy radical, C[O] + CSC=NC[C]=O | 4.320

### Cc1cc(S)[nH]n1

S-H: Cc1cc([S])[nH]n1 + hydrogen atom, [H] | 3.283
C-H: [CH2]c1cc(S)[nH]n1 + hydrogen atom, [H] | 3.998
C-S: Cc1c[c][nH]n1 + sulfanyl radical, [SH] | 4.078
N-H: CC1=N[N]C(S)=C1 + hydrogen atom, [H] | 4.205
C-C: methyl radical, [CH3] + Sc1c[c]n[nH]1 | 4.741
C-H: Cc1[c]c(S)[nH]n1 + hydrogen atom, [H] | 5.236